Proton affinities, computed (gas phase, 298.15 K, ±2 kJ/mol)

Oc1nccc(C(F)(F)F)n1

| ion formed | atom | proton affinity (kJ/mol) |
| --- | --- | --- |
| Oc1nc(C(F)(F)F)cc[nH+]1 | N | 862 |
| Oc1nccc(C(F)(F)F)[nH+]1 | N | 857 |
| [OH2+]c1nccc(C(F)(F)F)n1 | O | 701 |

Oc1nccc(Cl)n1

| ion formed | atom | proton affinity (kJ/mol) |
| --- | --- | --- |
| Oc1nc(Cl)cc[nH+]1 | N | 887 |
| Oc1nccc(Cl)[nH+]1 | N | 873 |
| [OH2+]c1nccc(Cl)n1 | O | 716 |

Oc1nccc(F)n1

| ion formed | atom | proton affinity (kJ/mol) |
| --- | --- | --- |
| Oc1nc(F)cc[nH+]1 | N | 880 |
| Oc1nccc(F)[nH+]1 | N | 852 |
| [OH2+]c1nccc(F)n1 | O | 707 |

Oc1nccc(S)n1

| ion formed | atom | proton affinity (kJ/mol) |
| --- | --- | --- |
| Oc1nc(S)cc[nH+]1 | N | 914 |
| Oc1nccc(S)[nH+]1 | N | 891 |
| Oc1nccc([SH2+])n1 | S | 746 |
| [OH2+]c1nccc(S)n1 | O | 733 |

Sc1ccnc(Br)n1

| ion formed | atom | proton affinity (kJ/mol) |
| --- | --- | --- |
| Sc1cc[nH+]c(Br)n1 | N | 894 |
| Sc1ccnc(Br)[nH+]1 | N | 870 |
| [SH2+]c1ccnc(Br)n1 | S | 728 |

Sc1nccc(-c2ccccc2)n1

| ion formed | atom | proton affinity (kJ/mol) |
| --- | --- | --- |
| Sc1nc(-c2ccccc2)cc[nH+]1 | N | 925 |
| Sc1nccc(-c2ccccc2)[nH+]1 | N | 921 |
| [SH2+]c1nccc(-c2ccccc2)n1 | S | 787 |

c1ccc(-c2nccc(C3CC3)n2)cc1

| ion formed | atom | proton affinity (kJ/mol) |
| --- | --- | --- |
| c1ccc(-c2nc(C3CC3)cc[nH+]2)cc1 | N | 950 |
| c1ccc(-c2nccc(C3CC3)[nH+]2)cc1 | N | 940 |

c1ccc(Cc2ccnc(C3CC3)n2)cc1

| ion formed | atom | proton affinity (kJ/mol) |
| --- | --- | --- |
| c1ccc(Cc2ccnc(C3CC3)[nH+]2)cc1 | N | 956 |
| c1ccc(Cc2cc[nH+]c(C3CC3)n2)cc1 | N | 951 |